Computed bond dissociation enthalpy by substituent (isolated molecules, 298.15 K, machine-learned potential, ±0.5 kcal/mol)

substituent: molecule | product | bond dissociation enthalpy (kcal/mol)
methoxymethyl: C=C(C)C=C=CCCOC | C=C(C)C=C=[C]CCOC + [H] | 81.8
phenyl: C=C(C)C=C=CCc1ccccc1 | C=C(C)C=C=[C]Cc1ccccc1 + [H] | 82.1
4-chlorophenyl: C=C(C)C=C=CCc1ccc(Cl)cc1 | C=C(C)C=C=[C]Cc1ccc(Cl)cc1 + [H] | 82.2
cyano: C=C(C)C=C=CCC#N | C=C(C)C=C=[C]CC#N + [H] | 84.9
carboxymethyl: C=C(C)C=C=CCCC(=O)O | C=C(C)C=C=[C]CCC(=O)O + [H] | 83.3

H: O=[N+]([O-])c1ccccn1 (2-nitropyridine) | O=[N+]([O-])c1c[c]ccn1 + [H] | 113.2
nitro: O=[N+]([O-])c1cccc([N+](=O)[O-])n1 | O=[N+]([O-])c1c[c]cc([N+](=O)[O-])n1 + [H] | 114.2
carboxy: O=C(O)c1cccc([N+](=O)[O-])n1 | O=C(O)c1c[c]cc([N+](=O)[O-])n1 + [H] | 113.8
carbamoyl: NC(=O)c1cccc([N+](=O)[O-])n1 | NC(=O)c1c[c]cc([N+](=O)[O-])n1 + [H] | 113.4
acetamido: CC(=O)Nc1cccc([N+](=O)[O-])n1 | CC(=O)Nc1c[c]cc([N+](=O)[O-])n1 + [H] | 113.3

hydroxy: CC(C)(C)CC(O)CN | [CH2]C(O)CC(C)(C)C + [NH2] | 89.2
formyl: CC(C)(C)CC(C=O)CN | [CH2]C(C=O)CC(C)(C)C + [NH2] | 86.1
H: CC(C)(C)CCCN | [CH2]CCC(C)(C)C + [NH2] | 85.5
4-nitrophenyl: CC(C)(C)CC(CN)c1ccc([N+](=O)[O-])cc1 | [CH2]C(CC(C)(C)C)c1ccc([N+](=O)[O-])cc1 + [NH2] | 86.7
dimethylamino: CN(C)C(CN)CC(C)(C)C | [CH2]C(CC(C)(C)C)N(C)C + [NH2] | 86.4